# Electron affinities of radicals (computed, isolated molecules, 298.15 K, machine-learned potential, ±0.6 kcal/mol)

radical: anion | electron affinity (kcal/mol)
[C]#Cc1cc(CN)nc(C(C)=O)n1: [C-]#Cc1cc(CN)nc(C(C)=O)n1 | 92.4
C#Cc1cc(CN)nc(C([CH2])=O)n1: C#Cc1cc(CN)nc(C([CH2-])=O)n1 | 50.4